Conformers (computed, isolated molecules, atoms numbered as in the SMILES, hydrogens last, ±0.1 kcal/mol)

O=C(Nc1cccc(OC(F)(F)F)c1)c1cccnc1:

| conformer | shape | energy above the lowest (kcal/mol) |
| --- | --- | --- |
| 1 | O1-C2-N3-C4 -2°; C2-N3-C4-C5 -9°; C7-C8-O9-C10 -91°; C8-O9-C10-F11 -62°; O1-C2-C15-C16 -22° | 0.00 |
| 2 | O1-C2-N3-C4 -2°; C2-N3-C4-C5 175°; C7-C8-O9-C10 0°; C8-O9-C10-F11 -61°; O1-C2-C15-C16 -22° | 0.13 |
| 3 | O1-C2-N3-C4 -1°; C2-N3-C4-C5 170°; C7-C8-O9-C10 178°; C8-O9-C10-F11 -60°; O1-C2-C15-C16 -22° | 0.22 |
| 4 | O1-C2-N3-C4 -1°; C2-N3-C4-C5 -12°; C7-C8-O9-C10 0°; C8-O9-C10-F11 -61°; O1-C2-C15-C16 -24° | 0.39 |
| 5 | O1-C2-N3-C4 -1°; C2-N3-C4-C5 -12°; C7-C8-O9-C10 -180°; C8-O9-C10-F11 -180°; O1-C2-C15-C16 -25° | 0.46 |

COC(=O)[C@H]1CC[C@H]([S@](C)=O)C1:

| conformer | shape | energy above the lowest (kcal/mol) |
| --- | --- | --- |
| 1 | C1-O2-C3-O4 1°; O2-C3-C5-C6 83°; C7-C8-S9-C10 69° | 0.00 |
| 2 | C1-O2-C3-O4 0°; O2-C3-C5-C6 100°; C7-C8-S9-C10 64° | 0.25 |
| 3 | C1-O2-C3-O4 0°; O2-C3-C5-C6 84°; C7-C8-S9-C10 63° | 0.29 |
| 4 | C1-O2-C3-O4 -1°; O2-C3-C5-C6 157°; C7-C8-S9-C10 64° | 0.47 |
| 5 | C1-O2-C3-O4 1°; O2-C3-C5-C6 83°; C7-C8-S9-C10 172° | 1.29 |

COC(=O)[C@H]1CC[C@@H]([S@@](C)=O)C1:

| conformer | shape | energy above the lowest (kcal/mol) |
| --- | --- | --- |
| 1 | C1-O2-C3-O4 -8°; O2-C3-C5-C6 -167°; C7-C8-S9-C10 -60° | 0.00 |
| 2 | C1-O2-C3-O4 2°; O2-C3-C5-C6 85°; C7-C8-S9-C10 -173° | 0.61 |
| 3 | C1-O2-C3-O4 1°; O2-C3-C5-C6 62°; C7-C8-S9-C10 -178° | 1.22 |
| 4 | C1-O2-C3-O4 1°; O2-C3-C5-C6 81°; C7-C8-S9-C10 -176° | 1.48 |
| 5 | C1-O2-C3-O4 -1°; O2-C3-C5-C6 170°; C7-C8-S9-C10 -176° | 1.82 |

CC(C)(C)[C@H](O)[C@H](O)CBr:

| conformer | shape | energy above the lowest (kcal/mol) |
| --- | --- | --- |
| 1 | C1-C2-C5-O6 171°; C2-C5-O6-H21 179°; C2-C5-C7-O8 -177°; C5-C7-O8-H23 -172°; C5-C7-C9-Br10 172°; hydrogen bond O6-H···O8 2.18 Å | 0.00 |
| 2 | C1-C2-C5-O6 -165°; C2-C5-O6-H21 65°; C2-C5-C7-O8 -53°; C5-C7-O8-H23 -76°; C5-C7-C9-Br10 68° | 0.88 |
| 3 | C1-C2-C5-O6 74°; C2-C5-O6-H21 59°; C2-C5-C7-O8 -57°; C5-C7-O8-H23 -172°; C5-C7-C9-Br10 -180° | 0.92 |
| 4 | C1-C2-C5-O6 53°; C2-C5-O6-H21 -70°; C2-C5-C7-O8 -178°; C5-C7-O8-H23 -38°; C5-C7-C9-Br10 60°; hydrogen bond O8-H···O6 2.15 Å | 1.96 |